# Bonds broken and formed (computed, gas phase, 298.15 K, bond dissociation enthalpies in kJ/mol, from a machine-learned potential, ±2 kJ/mol)

CC(=O)N1CC1C + OO → CC(=O)O + CC1CN1O
Broken: C-N in CC(=O)N1CC1C 352, O-O in OO 210
Formed: C-O in CC(=O)O 457, N-O in CC1CN1O 254
ΔH = 562 - 711 = -149 kJ/mol